Calculated tautomers (isolated molecules, 298.15 K, ±2 kJ/mol)

tautomer A: tautomer B, ΔH (A to B) (kJ/mol), ΔG (A to B) (kJ/mol)
- COC(=O)C1CC(CO)C(=O)O1: COC(O)=C1CC(CO)=C(O)O1, 207, 202
- COC(=O)C1CC(CO)C(=O)O1: COC(O)=C1CC(CO)C(=O)O1, 110, 108
- COC(=O)C1CC(CO)C(=O)O1: COC(=O)C1CC(CO)=C(O)O1, 105, 103
- Nc1ccccc1C(=O)C1CCCNC1: N=C1C=CC=CC1C(O)=C1CCCNC1, 186, 181
- Nc1ccccc1C(=O)C1CCCNC1: N=C1C=CC=CC1C(=O)C1CCCNC1, 137, 132
- Nc1ccccc1C(=O)C1CCCNC1: N=C1C=CCC=C1C(=O)C1CCCNC1, 125, 122